Calculated positions (bohr) and forces (hartree/bohr, ±0.00018), one bond to hydrogen stretched or pressed. Atoms in the order of the SMILES, hydrogens last

molecule,bond,relaxed length (bohr),length (bohr),"force on H, away from its neighbour (hartree/bohr)",energy above the relaxed shape (hartree)
C#CCCN(C)C(=O)CP(C)C,C12–H26,2.060,2.472,-0.0771,0.0195

## C#CCCN(C)C(=O)CP(C)C

atom,x (bohr),y (bohr),z (bohr),Fx (hartree/bohr),Fy (hartree/bohr),Fz (hartree/bohr)
C1,3.740,-1.347,5.043,-0.0007,-0.0003,-0.0001
C2,1.717,-2.325,4.660,0.0009,0.0004,0.0003
C3,-0.752,-3.451,4.147,-0.0003,0.0001,-0.0002
C4,-2.822,-1.460,3.805,-0.0001,0.0002,0.0000
N5,-2.209,0.369,1.849,-0.0001,0.0003,0.0000
C6,-1.561,2.905,2.665,0.0004,-0.0005,0.0001
C7,-2.380,-0.426,-0.585,0.0002,-0.0008,0.0004
O8,-3.014,-2.600,-1.081,0.0001,0.0003,-0.0002
C9,-1.668,1.375,-2.680,-0.0001,0.0007,-0.0013
P10,1.815,1.846,-2.871,0.0034,0.0002,0.0002
C11,2.822,-1.464,-3.015,0.0002,-0.0003,0.0007
C12,2.015,2.660,-6.236,0.0644,0.0052,-0.0163
H13,5.529,-0.505,5.380,0.0001,0.0000,0.0000
H14,-0.654,-4.576,2.427,0.0001,-0.0002,0.0001
H15,-1.277,-4.710,5.693,-0.0001,-0.0001,-0.0001
H16,-3.104,-0.419,5.557,0.0000,0.0000,-0.0001
H17,-4.573,-2.419,3.304,0.0001,0.0000,0.0002
H18,-0.078,2.809,4.089,-0.0002,0.0000,-0.0002
H19,-0.845,4.008,1.099,0.0001,0.0002,-0.0002
H20,-3.208,3.851,3.472,-0.0002,0.0001,0.0001
H21,-2.560,3.220,-2.461,0.0000,-0.0002,0.0000
H22,-2.344,0.507,-4.419,-0.0003,-0.0001,-0.0001
H23,1.668,-2.579,-4.308,-0.0001,0.0001,-0.0002
H24,4.788,-1.517,-3.626,0.0000,0.0002,-0.0001
H25,2.720,-2.299,-1.136,-0.0002,0.0001,-0.0002
H26,4.394,2.864,-6.877,-0.0743,-0.0063,0.0195
H27,1.119,1.237,-7.428,0.0034,-0.0002,-0.0013
H28,1.115,4.482,-6.567,0.0034,0.0010,-0.0012